Conformers, calculated (gas phase, atoms numbered as in the SMILES, hydrogens last, from a machine-learned potential, ±0.4 kJ/mol)

**C[S@@](=O)CC[C@H](Br)B(O)O**

conformer: shape | relative energy (kJ/mol)
- 1: C1-S2-C4-C5 178°; S2-C4-C5-C6 63°; C4-C5-C6-Br7 177°; C5-C6-B8-O9 -80°; C6-B8-O9-H19 -5°; hydrogen bond O9-H···O3 1.78 Å | 0.00
- 2: C1-S2-C4-C5 -175°; S2-C4-C5-C6 -179°; C4-C5-C6-Br7 -64°; C5-C6-B8-O9 125°; C6-B8-O9-H19 -1° | 16.15
- 3: C1-S2-C4-C5 -173°; S2-C4-C5-C6 177°; C4-C5-C6-Br7 -166°; C5-C6-B8-O9 116°; C6-B8-O9-H19 2° | 18.75

**C[S@@](=O)CC[C@@H](Br)C(N)=O**

- 1: C1-S2-C4-C5 -52°; S2-C4-C5-C6 -60°; C4-C5-C6-Br7 -179°; C5-C6-C8-N9 114°; C6-C8-N9-H19 -19°; hydrogen bond N9-H···O3 2.03 Å | 0.00
- 2: C1-S2-C4-C5 -174°; S2-C4-C5-C6 75°; C4-C5-C6-Br7 65°; C5-C6-C8-N9 172°; C6-C8-N9-H19 172° | 6.11
- 3: C1-S2-C4-C5 -177°; S2-C4-C5-C6 -69°; C4-C5-C6-Br7 174°; C5-C6-C8-N9 -94°; C6-C8-N9-H19 -178° | 6.68
- 4: C1-S2-C4-C5 -174°; S2-C4-C5-C6 178°; C4-C5-C6-Br7 -67°; C5-C6-C8-N9 -150°; C6-C8-N9-H19 -178° | 7.26
- 5: C1-S2-C4-C5 -171°; S2-C4-C5-C6 -63°; C4-C5-C6-Br7 173°; C5-C6-C8-N9 173°; C6-C8-N9-H19 171° | 8.00

**C[S@@](=O)CC[C@H](Br)C(N)=O**

- 1: C1-S2-C4-C5 179°; S2-C4-C5-C6 65°; C4-C5-C6-Br7 179°; C5-C6-C8-N9 -115°; C6-C8-N9-H19 20°; hydrogen bond N9-H···O3 2.06 Å | 0.00
- 2: C1-S2-C4-C5 -175°; S2-C4-C5-C6 73°; C4-C5-C6-Br7 -176°; C5-C6-C8-N9 -162°; C6-C8-N9-H19 -11° | 5.74
- 3: C1-S2-C4-C5 -174°; S2-C4-C5-C6 176°; C4-C5-C6-Br7 -174°; C5-C6-C8-N9 90°; C6-C8-N9-H19 17° | 9.87
- 4: C1-S2-C4-C5 -176°; S2-C4-C5-C6 172°; C4-C5-C6-Br7 -172°; C5-C6-C8-N9 -174°; C6-C8-N9-H19 -171° | 11.21
- 5: C1-S2-C4-C5 -168°; S2-C4-C5-C6 -58°; C4-C5-C6-Br7 -58°; C5-C6-C8-N9 -169°; C6-C8-N9-H19 -171° | 11.37

**C[S@@](=O)CC[C@@H](Br)C1CCC1**

- 1: C1-S2-C4-C5 -170°; S2-C4-C5-C6 82°; C4-C5-C6-Br7 69°; C5-C6-C8-C9 173° | 0.00
- 2: C1-S2-C4-C5 -174°; S2-C4-C5-C6 173°; C4-C5-C6-Br7 64°; C5-C6-C8-C9 172° | 4.95
- 3: C1-S2-C4-C5 -74°; S2-C4-C5-C6 175°; C4-C5-C6-Br7 -67°; C5-C6-C8-C9 168° | 5.65
- 4: C1-S2-C4-C5 -173°; S2-C4-C5-C6 -180°; C4-C5-C6-Br7 -66°; C5-C6-C8-C9 166° | 5.92

**C[S@@](=O)CC[C@H](Br)C1CCC1**

- 1: C1-S2-C4-C5 -65°; S2-C4-C5-C6 -162°; C4-C5-C6-Br7 -63°; C5-C6-C8-C9 -173° | 0.00
- 2: C1-S2-C4-C5 -175°; S2-C4-C5-C6 179°; C4-C5-C6-Br7 65°; C5-C6-C8-C9 -63° | 0.50
- 3: C1-S2-C4-C5 -171°; S2-C4-C5-C6 -64°; C4-C5-C6-Br7 -63°; C5-C6-C8-C9 173° | 0.74
- 4: C1-S2-C4-C5 -173°; S2-C4-C5-C6 -68°; C4-C5-C6-Br7 -67°; C5-C6-C8-C9 46° | 4.17
- 5: C1-S2-C4-C5 178°; S2-C4-C5-C6 70°; C4-C5-C6-Br7 -172°; C5-C6-C8-C9 -76° | 4.25

**C[S@@](=O)CC[C@@H](Br)CCl**

- 1: C1-S2-C4-C5 -169°; S2-C4-C5-C6 81°; C4-C5-C6-Br7 69°; C5-C6-C8-Cl9 -55° | 0.00
- 2: C1-S2-C4-C5 -173°; S2-C4-C5-C6 175°; C4-C5-C6-Br7 -68°; C5-C6-C8-Cl9 59° | 0.37
- 3: C1-S2-C4-C5 -55°; S2-C4-C5-C6 -58°; C4-C5-C6-Br7 -175°; C5-C6-C8-Cl9 -50° | 0.49
- 4: C1-S2-C4-C5 -68°; S2-C4-C5-C6 -170°; C4-C5-C6-Br7 66°; C5-C6-C8-Cl9 68° | 2.07
- 5: C1-S2-C4-C5 -175°; S2-C4-C5-C6 173°; C4-C5-C6-Br7 63°; C5-C6-C8-Cl9 -57° | 3.53